**Conformers (calculated, gas phase, atoms numbered as in the SMILES, hydrogens last, machine-learned potential, ±0.4 kJ/mol)**

CC[C@H](COC)C(=O)NCS

| conformer | shape | ΔE (kJ/mol) |
| --- | --- | --- |
| 1 | C1-C2-C3-C4 -59°; C2-C3-C4-O5 -52°; C3-C4-O5-C6 -178°; C2-C3-C7-O8 -104°; C3-C7-N9-C10 172°; hydrogen bond N9-H···O5 2.03 Å | 0.0 |
| 2 | C1-C2-C3-C4 -56°; C2-C3-C4-O5 -54°; C3-C4-O5-C6 177°; C2-C3-C7-O8 -81°; C3-C7-N9-C10 -170°; hydrogen bond N9-H···O5 2.02 Å | 0.2 |
| 3 | C1-C2-C3-C4 -75°; C2-C3-C4-O5 162°; C3-C4-O5-C6 173°; C2-C3-C7-O8 7°; C3-C7-N9-C10 -168°; hydrogen bond N9-H···O5 2.05 Å | 0.6 |
| 4 | C1-C2-C3-C4 -173°; C2-C3-C4-O5 -55°; C3-C4-O5-C6 -179°; C2-C3-C7-O8 -93°; C3-C7-N9-C10 -172°; hydrogen bond N9-H···O5 2.04 Å | 0.8 |
| 5 | C1-C2-C3-C4 -168°; C2-C3-C4-O5 167°; C3-C4-O5-C6 178°; C2-C3-C7-O8 12°; C3-C7-N9-C10 -173°; hydrogen bond N9-H···O5 2.12 Å | 9.6 |

CC(C)(C)C/C=C/c1cccc(CO)c1

| conformer | shape | ΔE (kJ/mol) |
| --- | --- | --- |
| 1 | C1-C2-C5-C6 -64°; C2-C5-C6-C7 114°; C6-C7-C8-C9 -168°; C11-C12-C13-O14 -142°; C12-C13-O14-H34 57° | 0.0 |
| 2 | C1-C2-C5-C6 -178°; C2-C5-C6-C7 -112°; C6-C7-C8-C9 -165°; C11-C12-C13-O14 -143°; C12-C13-O14-H34 57° | 0.1 |
| 3 | C1-C2-C5-C6 -57°; C2-C5-C6-C7 -112°; C6-C7-C8-C9 11°; C11-C12-C13-O14 -135°; C12-C13-O14-H34 56° | 0.1 |
| 4 | C1-C2-C5-C6 -61°; C2-C5-C6-C7 -114°; C6-C7-C8-C9 -10°; C11-C12-C13-O14 45°; C12-C13-O14-H34 55° | 0.4 |
| 5 | C1-C2-C5-C6 -63°; C2-C5-C6-C7 112°; C6-C7-C8-C9 -8°; C11-C12-C13-O14 -10°; C12-C13-O14-H34 177° | 4.3 |

c1ncc2c(n1)NCCCCC2

| conformer | shape | ΔE (kJ/mol) |
| --- | --- | --- |
| 1 | differs in other angles | 0.0 |
| 2 | differs in other angles | 10.6 |
| 3 | differs in other angles | 10.7 |
| 4 | differs in other angles | 23.8 |
| 5 | differs in other angles | 23.8 |

N#Cc1ncc(C(=O)O)nn1

| conformer | shape | ΔE (kJ/mol) |
| --- | --- | --- |
| 1 | C5-C6-C7-O8 0°; C6-C7-O9-H13 0°; hydrogen bond O9-H···N10 2.06 Å | 0.0 |
| 2 | C5-C6-C7-O8 0°; C6-C7-O9-H13 180° | 6.7 |
| 3 | C5-C6-C7-O8 -179°; C6-C7-O9-H13 -180° | 13.0 |

C[Si](C)(C)CCC(F)F

| conformer | shape | ΔE (kJ/mol) |
| --- | --- | --- |
| 1 | C1-Si2-C5-C6 60°; Si2-C5-C6-C7 -179°; C5-C6-C7-F8 64° | 0.0 |
| 2 | C1-Si2-C5-C6 89°; Si2-C5-C6-C7 -69°; C5-C6-C7-F8 -52° | 6.2 |

FC1=CCC[C@H]1Br

| conformer | shape | ΔE (kJ/mol) |
| --- | --- | --- |
| 1 | differs in other angles | 0.0 |
| 2 | differs in other angles | 5.3 |